## Calculated geometry of O=C[C@H](/C=C/F)c1ccc([N+](=O)[O-])cc1, C10H8FNO3 (gas phase, Å, at the energy minimum)

Rotational constants (GHz): 1.077, 0.297, 0.272

23
O=C[C@H](/C=C/F)c1ccc([N+](=O)[O-])cc1
O -3.12 1.69 -1.27
C -1.34 -0.14 -2.36
F -1.43 -2.33 -3.10
C -0.83 0.95 -1.46
O 1.50 -1.46 3.98
C -0.04 0.47 -0.27
C -0.00 -0.60 1.90
C 1.35 0.60 -0.22
H -0.27 -1.81 -1.54
H 1.87 1.06 -1.05
H -1.64 2.69 -0.34
H -2.06 0.14 -3.12
C 2.07 0.13 0.87
H -0.50 -1.06 2.74
H -0.17 1.62 -2.04
N 2.13 -0.95 3.07
C -0.71 -0.13 0.80
C -1.96 1.85 -0.98
H -1.78 -0.24 0.77
O 3.35 -0.82 3.05
H 3.14 0.22 0.92
C 1.38 -0.46 1.91
C -0.96 -1.40 -2.26